Vibrations, calculated (gas phase, harmonic):

**COC(=O)/C=C/C=C/C=C/C(C)(C)C, C12H18O2**

Vibrational wavenumbers, cm⁻¹: 26, 42, 43, 63, 119, 123, 154, 168, 196, 199, 230, 235, 264, 284, 306, 316, 339, 341, 364, 387, 400, 483, 500, 515, 596, 729, 736, 781, 832, 873, 905, 941, 946, 949, 955, 961, 962, 1001, 1037, 1050, 1050, 1053, 1162, 1164, 1186, 1190, 1221, 1236, 1243, 1264, 1299, 1316, 1324, 1330, 1337, 1378, 1397, 1402, 1428, 1478, 1486, 1491, 1494, 1496, 1509, 1510, 1510, 1526, 1639, 1678, 1695, 1774, 3025, 3027, 3032, 3064, 3102, 3104, 3108, 3109, 3112, 3112, 3116, 3144, 3145, 3149, 3165, 3166, 3177, 3198
Zero-point energy: 722 kJ/mol
Entropy at 298.15 K (vibrations below 60 cm^-1 counted as 60): 537.3 J/(mol K)
Rotational constants (GHz): 2.955, 0.148, 0.145

**COC(=O)/C=C/C=C/C=C\C(C)(C)C, C12H18O2**

Vibrational wavenumbers, cm⁻¹: 28, 42, 50, 66, 117, 120, 151, 182, 208, 208, 223, 233, 262, 264, 294, 302, 328, 363, 381, 386, 396, 455, 541, 544, 675, 726, 736, 764, 768, 860, 903, 916, 944, 949, 950, 960, 965, 998, 1036, 1051, 1056, 1056, 1116, 1168, 1186, 1196, 1222, 1244, 1247, 1257, 1276, 1307, 1323, 1337, 1350, 1402, 1402, 1427, 1452, 1478, 1486, 1491, 1491, 1496, 1508, 1509, 1511, 1524, 1623, 1671, 1683, 1774, 3026, 3032, 3035, 3064, 3103, 3105, 3106, 3111, 3126, 3128, 3131, 3146, 3148, 3154, 3165, 3178, 3190, 3198
Zero-point energy: 722 kJ/mol
Entropy at 298.15 K (vibrations below 60 cm^-1 counted as 60): 536.3 J/(mol K)
Rotational constants (GHz): 2.269, 0.175, 0.169

**F[C@H](Cl)[C@H]1CO1, C3H4ClFO**

Vibrational wavenumbers, cm⁻¹: 89, 186, 303, 333, 428, 513, 814, 854, 883, 957, 1092, 1101, 1156, 1162, 1200, 1254, 1283, 1349, 1468, 1540, 3121, 3126, 3164, 3220
Zero-point energy: 183 kJ/mol
Entropy at 298.15 K (vibrations below 60 cm^-1 counted as 60): 328.5 J/(mol K)
Rotational constants (GHz): 5.078, 2.036, 1.542